Bond dissociation enthalpies (computed, gas phase, 298.15 K, some bonds left out, ±2 kJ/mol):

Clc1ccnc(Cl)n1:

bond,radicals formed,bond dissociation enthalpy (kJ/mol)
C-Cl,chlorine atom ([Cl]) + Clc1n[c]ccn1,386
C-Cl,Clc1ccn[c]n1 + chlorine atom ([Cl]),390
C-H,Clc1[c]cnc(Cl)n1 + hydrogen atom ([H]),489
C-H,Clc1c[c]nc(Cl)n1 + hydrogen atom ([H]),453

C=CCC#CCN(C)C:

bond,radicals formed,bond dissociation enthalpy (kJ/mol)
C-C,vinyl radical ([CH]=C) + [CH2]C#CCN(C)C,373
C-C,allyl radical ([CH2]C=C) + [C]#CCN(C)C,457
C-C,[C]#CCC=C + [CH2]N(C)C,486
C-N,[CH2]C#CCC=C + C[N]C,284
C-N,C=CCC#CC[N]C + methyl radical ([CH3]),337
C-H,[CH]=CCC#CCN(C)C + hydrogen atom ([H]),469
C-H,C=[C]CC#CCN(C)C + hydrogen atom ([H]),456
C-H,C=C[CH]C#CCN(C)C + hydrogen atom ([H]),328
C-H,C=CCC#C[CH]N(C)C + hydrogen atom ([H]),342
C-H,[CH2]N(C)CC#CCC=C + hydrogen atom ([H]),389

CN1CSCC(C=C(NS(=O)(=O)c2cnno2)c2nnco2)C1:

bond,radicals formed,bond dissociation enthalpy (kJ/mol)
C-N,methyl radical ([CH3]) + O=S(=O)(NC(=CC1C[N]CSC1)c1nnco1)c1cnno1,339
C-C,CN1C[CH]CSC1 + [CH]=C(NS(=O)(=O)c1cnno1)c1nnco1,442
C-N,CN1CSCC(C=[C]c2nnco2)C1 + [NH]S(=O)(=O)c1cnno1,432
N-S,CN1CSCC(C=C([NH])c2nnco2)C1 + O=[S](=O)c1cnno1,264
C-C,CN1CSCC(C=[C]NS(=O)(=O)c2cnno2)C1 + [c]1nnco1,524
C-H,[CH2]N1CSCC(C=C(NS(=O)(=O)c2cnno2)c2nnco2)C1 + hydrogen atom ([H]),390
C-H,CN1[CH]SCC(C=C(NS(=O)(=O)c2cnno2)c2nnco2)C1 + hydrogen atom ([H]),376
C-H,CN1CS[CH]C(C=C(NS(=O)(=O)c2cnno2)c2nnco2)C1 + hydrogen atom ([H]),390
C-H,CN1CSC[C](C=C(NS(=O)(=O)c2cnno2)c2nnco2)C1 + hydrogen atom ([H]),359
C-H,CN1CSCC([C]=C(NS(=O)(=O)c2cnno2)c2nnco2)C1 + hydrogen atom ([H]),464
N-H,CN1CSCC(C=C([N]S(=O)(=O)c2cnno2)c2nnco2)C1 + hydrogen atom ([H]),388
C-H,CN1CSCC(C=C(NS(=O)(=O)c2[c]nno2)c2nnco2)C1 + hydrogen atom ([H]),508
C-H,CN1CSCC(C=C(NS(=O)(=O)c2cnno2)c2nn[c]o2)C1 + hydrogen atom ([H]),509

Cc1ccc(C=O)cc1:

bond,radicals formed,bond dissociation enthalpy (kJ/mol)
C-C,methyl radical ([CH3]) + O=Cc1cc[c]cc1,434
C-C,Cc1cc[c]cc1 + formyl radical ([CH]=O),418
C-H,[CH2]c1ccc(C=O)cc1 + hydrogen atom ([H]),371
C-H,Cc1[c]cc(C=O)cc1 + hydrogen atom ([H]),472
C-H,Cc1c[c]c(C=O)cc1 + hydrogen atom ([H]),480
C-H,Cc1ccc([C]=O)cc1 + hydrogen atom ([H]),380

COc1nc(C(F)(F)F)cs1:

bond,radicals formed,bond dissociation enthalpy (kJ/mol)
C-O,methyl radical ([CH3]) + [O]c1nc(C(F)(F)F)cs1,260
C-O,methoxy radical (C[O]) + FC(F)(F)c1cs[c]n1,444
C-C,COc1n[c]cs1 + F[C](F)F,467
C-F,COc1nc([C](F)F)cs1 + fluorine atom ([F]),501
C-H,[CH2]Oc1nc(C(F)(F)F)cs1 + hydrogen atom ([H]),419
C-H,COc1nc(C(F)(F)F)[c]s1 + hydrogen atom ([H]),502

FC(F)C1OC1[SiH3]:

bond,radicals formed,bond dissociation enthalpy (kJ/mol)
C-C,F[CH]F + [SiH3]C1[CH]O1,413
C-Si,FC(F)C1[CH]O1 + [SiH3],370
C-H,F[C](F)C1OC1[SiH3] + hydrogen atom ([H]),424
C-H,FC(F)[C]1OC1[SiH3] + hydrogen atom ([H]),439
C-H,FC(F)C1O[C]1[SiH3] + hydrogen atom ([H]),407
Si-H,FC(F)C1OC1[SiH2] + hydrogen atom ([H]),386

C#CCCC(=O)C(O)c1ccccc1:

bond,radicals formed,bond dissociation enthalpy (kJ/mol)
C-C,[C]#C + [CH2]CC(=O)C(O)c1ccccc1,524
C-C,C#C[CH2] + [CH2]C(=O)C(O)c1ccccc1,306
C-C,C#CC[CH2] + O=[C]C(O)c1ccccc1,372
C-C,C#CCC[C]=O + O[CH]c1ccccc1,296
C-O,C#CCCC(=O)[CH]c1ccccc1 + hydroxyl radical ([OH]),337
C-C,C#CCCC(=O)[CH]O + phenyl radical ([c]1ccccc1),355
C-H,[C]#CCCC(=O)C(O)c1ccccc1 + hydrogen atom ([H]),558
C-H,C#C[CH]CC(=O)C(O)c1ccccc1 + hydrogen atom ([H]),374
C-H,C#CC[CH]C(=O)C(O)c1ccccc1 + hydrogen atom ([H]),389
C-H,C#CCCC(=O)[C](O)c1ccccc1 + hydrogen atom ([H]),316
O-H,C#CCCC(=O)C([O])c1ccccc1 + hydrogen atom ([H]),450
C-H,C#CCCC(=O)C(O)c1[c]cccc1 + hydrogen atom ([H]),471
C-H,C#CCCC(=O)C(O)c1c[c]ccc1 + hydrogen atom ([H]),472
C-H,C#CCCC(=O)C(O)c1cc[c]cc1 + hydrogen atom ([H]),473

COC(=O)C1CCCC(N)N1:

bond,radicals formed,bond dissociation enthalpy (kJ/mol)
C-O,methyl radical ([CH3]) + NC1CCCC(C([O])=O)N1,369
C-O,methoxy radical (C[O]) + NC1CCCC([C]=O)N1,414
C-C,CO[C]=O + NC1CCC[CH]N1,359
C-N,COC(=O)C1CCC[CH]N1 + amino radical ([NH2]),348
C-H,[CH2]OC(=O)C1CCCC(N)N1 + hydrogen atom ([H]),417
C-H,COC(=O)C1[CH]CCC(N)N1 + hydrogen atom ([H]),420
C-H,COC(=O)C1C[CH]CC(N)N1 + hydrogen atom ([H]),414
C-H,COC(=O)C1CC[CH]C(N)N1 + hydrogen atom ([H]),422
C-H,COC(=O)C1CCC[C](N)N1 + hydrogen atom ([H]),381
N-H,COC(=O)C1CCCC([NH])N1 + hydrogen atom ([H]),427
N-H,COC(=O)C1CCCC(N)[N]1 + hydrogen atom ([H]),404